Effects of one substituent (computed, gas phase, 298.15 K, from a machine-learned potential, ±0.5 kcal/mol):

**Bond dissociation enthalpy**

| substituent | molecule | product | bond dissociation enthalpy (kcal/mol) |
| --- | --- | --- | --- |
| cyclopropyl | NCc1ccc(C2CC2)[nH]1 | NCc1[c]cc(C2CC2)[nH]1 + [H] | 119.0 |
| mercapto | NCc1ccc(S)[nH]1 | NCc1[c]cc(S)[nH]1 + [H] | 119.1 |
| phenyl | NCc1ccc(-c2ccccc2)[nH]1 | NCc1[c]cc(-c2ccccc2)[nH]1 + [H] | 119.3 |
| methoxycarbonyl | COC(=O)c1ccc(CN)[nH]1 | COC(=O)c1c[c]c(CN)[nH]1 + [H] | 119.4 |
| formyl | NCc1ccc(C=O)[nH]1 | NCc1[c]cc(C=O)[nH]1 + [H] | 119.5 |
| carboxy | NCc1ccc(C(=O)O)[nH]1 | NCc1[c]cc(C(=O)O)[nH]1 + [H] | 119.5 |
| trifluoromethyl | NCc1ccc(C(F)(F)F)[nH]1 | NCc1[c]cc(C(F)(F)F)[nH]1 + [H] | 119.9 |
| cyano | N#Cc1ccc(CN)[nH]1 | N#Cc1c[c]c(CN)[nH]1 + [H] | 119.9 |

| substituent | molecule | product | bond dissociation enthalpy (kcal/mol) |
| --- | --- | --- | --- |
| vinyl | C=CCNC(=O)NCC(C)C | C=C[CH]NC(=O)NCC(C)C + [H] | 79.6 |
| methoxycarbonyl | COC(=O)CNC(=O)NCC(C)C | COC(=O)[CH]NC(=O)NCC(C)C + [H] | 82.6 |
| methyl | CCNC(=O)NCC(C)C | C[CH]NC(=O)NCC(C)C + [H] | 92.3 |
| mercapto | CC(C)CNC(=O)NCS | CC(C)CNC(=O)N[CH]S + [H] | 92.3 |
| benzyl | CC(C)CNC(=O)NCCc1ccccc1 | CC(C)CNC(=O)N[CH]Cc1ccccc1 + [H] | 94.8 |
| bromo | CC(C)CNC(=O)NCBr | CC(C)CNC(=O)N[CH]Br + [H] | 96.5 |
| fluoro | CC(C)CNC(=O)NCF | CC(C)CNC(=O)N[CH]F + [H] | 98.4 |
| acetoxy | CC(=O)OCNC(=O)NCC(C)C | CC(=O)O[CH]NC(=O)NCC(C)C + [H] | 98.9 |

**Proton affinity**

| substituent | molecule | product | proton affinity (kcal/mol) |
| --- | --- | --- | --- |
| methylsulfonyl | CC(C)CNC(=O)CS(C)(=O)=O | CC(C)CNC(=[OH+])CS(C)(=O)=O | 212.5 |
| ethynyl | C#CCC(=O)NCC(C)C | C#CCC(=[OH+])NCC(C)C | 214.0 |
| mercapto | CC(C)CNC(=O)CS | CC(C)CNC(=[OH+])CS | 214.2 |
| formyl | CC(C)CNC(=O)CC=O | CC(C)CNC(=[OH+])CC=O | 216.7 |
| tert-butyl | CC(C)CNC(=O)CC(C)(C)C | CC(C)CNC(=[OH+])CC(C)(C)C | 220.1 |
| methoxycarbonyl | COC(=O)CC(=O)NCC(C)C | COC(=O)CC(=[OH+])NCC(C)C | 221.4 |
| benzyl | CC(C)CNC(=O)CCc1ccccc1 | CC(C)CNC(=[OH+])CCc1ccccc1 | 221.5 |
| hydroxymethyl | CC(C)CNC(=O)CCO | CC(C)CNC(=[OH+])CCO | 222.8 |